Computed enthalpies of isomers of C12H20FNOS (gas phase, 298.15 K, machine-learned potential, ±0.3 kcal/mol)

isomer,enthalpy above the lowest of these (kcal/mol)
OCC[C@]1(/C=N/[C@H]2CCCCS2)CC[C@@H]1F,1.8
OCC[C@]1(/C=N/[C@@H]2CCCCS2)CC[C@@H]1F,0.5
OCC[C@]1(/C=N/[C@H]2CCCCS2)CC[C@H]1F,0.0